# Enthalpies of homolysis of OCc1cc(Cl)cc(CO)c1 (computed, gas phase, 298.15 K, machine-learned potential, ±0.5 kcal/mol)

bond: radicals formed | enthalpy of homolysis (kcal/mol)
C-O: [OH] + [CH2]c1cc(Cl)cc(CO)c1 | 81.4
C-H: O[CH]c1cc(Cl)cc(CO)c1 + [H] | 83.4
C-Cl: OCc1c[c]cc(CO)c1 + [Cl] | 96.8
C-C: [CH2]O + OCc1c[c]cc(Cl)c1 | 99.3
O-H: [O]Cc1cc(Cl)cc(CO)c1 + [H] | 105.1
C-H: OCc1[c]c(CO)cc(Cl)c1 + [H] | 114.2
C-H: OCc1[c]c(Cl)cc(CO)c1 + [H] | 114.7